Calculated enthalpies of homolysis (gas phase, 298.15 K, some bonds left out, machine-learned potential, ±2 kJ/mol):

CP(C)CC(O)(O)C#N:

{"bond": "C-P", "radicals_formed": "[CH3] (methyl radical) + C[P]CC(O)(O)C#N", "enthalpy_of_homolysis_kj_per_mol": 319}
{"bond": "C-P", "radicals_formed": "C[P]C + [CH2]C(O)(O)C#N", "enthalpy_of_homolysis_kj_per_mol": 323}
{"bond": "C-C", "radicals_formed": "[CH2]P(C)C + N#C[C](O)O", "enthalpy_of_homolysis_kj_per_mol": 331}
{"bond": "C-O", "radicals_formed": "CP(C)C[C](O)C#N + [OH] (hydroxyl radical)", "enthalpy_of_homolysis_kj_per_mol": 368}
{"bond": "C-H", "radicals_formed": "[CH2]P(C)CC(O)(O)C#N + [H] (hydrogen atom)", "enthalpy_of_homolysis_kj_per_mol": 411}
{"bond": "C-H", "radicals_formed": "CP(C)[CH]C(O)(O)C#N + [H] (hydrogen atom)", "enthalpy_of_homolysis_kj_per_mol": 411}
{"bond": "O-H", "radicals_formed": "CP(C)CC([O])(O)C#N + [H] (hydrogen atom)", "enthalpy_of_homolysis_kj_per_mol": 460}
{"bond": "C-C", "radicals_formed": "CP(C)C[C](O)O + [C]#N", "enthalpy_of_homolysis_kj_per_mol": 466}

CS(=O)C(C)(O)C#N:

{"bond": "C-S", "radicals_formed": "C[S]=O + C[C](O)C#N", "enthalpy_of_homolysis_kj_per_mol": 175}
{"bond": "C-S", "radicals_formed": "[CH3] (methyl radical) + CC(O)(C#N)[S]=O", "enthalpy_of_homolysis_kj_per_mol": 244}
{"bond": "C-C", "radicals_formed": "CS(=O)[C](O)C#N + [CH3] (methyl radical)", "enthalpy_of_homolysis_kj_per_mol": 333}
{"bond": "C-O", "radicals_formed": "C[C](C#N)S(C)=O + [OH] (hydroxyl radical)", "enthalpy_of_homolysis_kj_per_mol": 368}
{"bond": "C-H", "radicals_formed": "[CH2]S(=O)C(C)(O)C#N + [H] (hydrogen atom)", "enthalpy_of_homolysis_kj_per_mol": 428}
{"bond": "C-H", "radicals_formed": "[CH2]C(O)(C#N)S(C)=O + [H] (hydrogen atom)", "enthalpy_of_homolysis_kj_per_mol": 430}
{"bond": "C-C", "radicals_formed": "C[C](O)S(C)=O + [C]#N", "enthalpy_of_homolysis_kj_per_mol": 454}

CS(=O)CC(O)C#N:

{"bond": "C-S", "radicals_formed": "[CH3] (methyl radical) + N#CC(O)C[S]=O", "enthalpy_of_homolysis_kj_per_mol": 234}
{"bond": "C-S", "radicals_formed": "C[S]=O + [CH2]C(O)C#N", "enthalpy_of_homolysis_kj_per_mol": 236}
{"bond": "C-C", "radicals_formed": "[CH2]S(C)=O + N#C[CH]O", "enthalpy_of_homolysis_kj_per_mol": 330}
{"bond": "C-H", "radicals_formed": "CS(=O)C[C](O)C#N + [H] (hydrogen atom)", "enthalpy_of_homolysis_kj_per_mol": 342}
{"bond": "C-O", "radicals_formed": "CS(=O)C[CH]C#N + [OH] (hydroxyl radical)", "enthalpy_of_homolysis_kj_per_mol": 356}
{"bond": "C-H", "radicals_formed": "CS(=O)[CH]C(O)C#N + [H] (hydrogen atom)", "enthalpy_of_homolysis_kj_per_mol": 419}
{"bond": "C-H", "radicals_formed": "[CH2]S(=O)CC(O)C#N + [H] (hydrogen atom)", "enthalpy_of_homolysis_kj_per_mol": 423}
{"bond": "C-C", "radicals_formed": "CS(=O)C[CH]O + [C]#N", "enthalpy_of_homolysis_kj_per_mol": 452}
{"bond": "O-H", "radicals_formed": "CS(=O)CC([O])C#N + [H] (hydrogen atom)", "enthalpy_of_homolysis_kj_per_mol": 458}

CSCC(O)C#N:

{"bond": "C-C", "radicals_formed": "[CH2]SC + N#C[CH]O", "enthalpy_of_homolysis_kj_per_mol": 301}
{"bond": "C-S", "radicals_formed": "[CH3] (methyl radical) + N#CC(O)C[S]", "enthalpy_of_homolysis_kj_per_mol": 313}
{"bond": "C-S", "radicals_formed": "C[S] + [CH2]C(O)C#N", "enthalpy_of_homolysis_kj_per_mol": 318}
{"bond": "C-O", "radicals_formed": "CSC[CH]C#N + [OH] (hydroxyl radical)", "enthalpy_of_homolysis_kj_per_mol": 356}
{"bond": "C-H", "radicals_formed": "CSC[C](O)C#N + [H] (hydrogen atom)", "enthalpy_of_homolysis_kj_per_mol": 356}
{"bond": "C-H", "radicals_formed": "CS[CH]C(O)C#N + [H] (hydrogen atom)", "enthalpy_of_homolysis_kj_per_mol": 398}
{"bond": "C-H", "radicals_formed": "[CH2]SCC(O)C#N + [H] (hydrogen atom)", "enthalpy_of_homolysis_kj_per_mol": 400}
{"bond": "O-H", "radicals_formed": "CSCC([O])C#N + [H] (hydrogen atom)", "enthalpy_of_homolysis_kj_per_mol": 459}
{"bond": "C-C", "radicals_formed": "CSC[CH]O + [C]#N", "enthalpy_of_homolysis_kj_per_mol": 467}

N#CC(O)(CN)CCO:

{"bond": "C-C", "radicals_formed": "N#C[C](O)CCO + [CH2]N", "enthalpy_of_homolysis_kj_per_mol": 304}
{"bond": "C-C", "radicals_formed": "N#C[C](O)CN + [CH2]CO", "enthalpy_of_homolysis_kj_per_mol": 335}
{"bond": "C-O", "radicals_formed": "N#C[C](CN)CCO + [OH] (hydroxyl radical)", "enthalpy_of_homolysis_kj_per_mol": 364}
{"bond": "C-C", "radicals_formed": "[CH2]C(O)(C#N)CN + [CH2]O", "enthalpy_of_homolysis_kj_per_mol": 375}
{"bond": "C-N", "radicals_formed": "[CH2]C(O)(C#N)CCO + [NH2] (amino radical)", "enthalpy_of_homolysis_kj_per_mol": 376}
{"bond": "C-H", "radicals_formed": "N#CC(O)([CH]N)CCO + [H] (hydrogen atom)", "enthalpy_of_homolysis_kj_per_mol": 391}
{"bond": "C-O", "radicals_formed": "[CH2]CC(O)(C#N)CN + [OH] (hydroxyl radical)", "enthalpy_of_homolysis_kj_per_mol": 398}
{"bond": "C-H", "radicals_formed": "N#CC(O)(CN)C[CH]O + [H] (hydrogen atom)", "enthalpy_of_homolysis_kj_per_mol": 401}
{"bond": "C-H", "radicals_formed": "N#CC(O)([CH]CO)CN + [H] (hydrogen atom)", "enthalpy_of_homolysis_kj_per_mol": 425}
{"bond": "N-H", "radicals_formed": "N#CC(O)(C[NH])CCO + [H] (hydrogen atom)", "enthalpy_of_homolysis_kj_per_mol": 427}
{"bond": "O-H", "radicals_formed": "N#CC(O)(CN)CC[O] + [H] (hydrogen atom)", "enthalpy_of_homolysis_kj_per_mol": 443}
{"bond": "O-H", "radicals_formed": "N#CC([O])(CN)CCO + [H] (hydrogen atom)", "enthalpy_of_homolysis_kj_per_mol": 459}
{"bond": "C-C", "radicals_formed": "[C]#N + NC[C](O)CCO", "enthalpy_of_homolysis_kj_per_mol": 480}

N#CC(O)(CO)C1CO1:

{"bond": "C-C", "radicals_formed": "N#C[C](O)C1CO1 + [CH2]O", "enthalpy_of_homolysis_kj_per_mol": 312}
{"bond": "C-C", "radicals_formed": "N#C[C](O)CO + [CH]1CO1", "enthalpy_of_homolysis_kj_per_mol": 357}
{"bond": "C-O", "radicals_formed": "N#C[C](CO)C1CO1 + [OH] (hydroxyl radical)", "enthalpy_of_homolysis_kj_per_mol": 361}
{"bond": "C-H", "radicals_formed": "N#CC(O)([CH]O)C1CO1 + [H] (hydrogen atom)", "enthalpy_of_homolysis_kj_per_mol": 403}
{"bond": "C-O", "radicals_formed": "[CH2]C(O)(C#N)C1CO1 + [OH] (hydroxyl radical)", "enthalpy_of_homolysis_kj_per_mol": 406}
{"bond": "C-H", "radicals_formed": "N#CC(O)(CO)C1[CH]O1 + [H] (hydrogen atom)", "enthalpy_of_homolysis_kj_per_mol": 438}
{"bond": "C-H", "radicals_formed": "N#CC(O)(CO)[C]1CO1 + [H] (hydrogen atom)", "enthalpy_of_homolysis_kj_per_mol": 439}
{"bond": "O-H", "radicals_formed": "N#CC(O)(C[O])C1CO1 + [H] (hydrogen atom)", "enthalpy_of_homolysis_kj_per_mol": 450}
{"bond": "C-C", "radicals_formed": "[C]#N + OC[C](O)C1CO1", "enthalpy_of_homolysis_kj_per_mol": 459}
{"bond": "O-H", "radicals_formed": "N#CC([O])(CO)C1CO1 + [H] (hydrogen atom)", "enthalpy_of_homolysis_kj_per_mol": 460}

N#CC(O)(CS)CCO:

{"bond": "C-C", "radicals_formed": "N#C[C](O)CCO + [CH2]S", "enthalpy_of_homolysis_kj_per_mol": 301}
{"bond": "C-S", "radicals_formed": "[CH2]C(O)(C#N)CCO + [SH] (sulfanyl radical)", "enthalpy_of_homolysis_kj_per_mol": 322}
{"bond": "C-C", "radicals_formed": "N#C[C](O)CS + [CH2]CO", "enthalpy_of_homolysis_kj_per_mol": 339}
{"bond": "S-H", "radicals_formed": "N#CC(O)(C[S])CCO + [H] (hydrogen atom)", "enthalpy_of_homolysis_kj_per_mol": 369}
{"bond": "C-C", "radicals_formed": "[CH2]C(O)(C#N)CS + [CH2]O", "enthalpy_of_homolysis_kj_per_mol": 376}
{"bond": "C-O", "radicals_formed": "N#C[C](CS)CCO + [OH] (hydroxyl radical)", "enthalpy_of_homolysis_kj_per_mol": 377}
{"bond": "C-H", "radicals_formed": "N#CC(O)(CS)C[CH]O + [H] (hydrogen atom)", "enthalpy_of_homolysis_kj_per_mol": 394}
{"bond": "C-H", "radicals_formed": "N#CC(O)([CH]S)CCO + [H] (hydrogen atom)", "enthalpy_of_homolysis_kj_per_mol": 397}
{"bond": "C-O", "radicals_formed": "[CH2]CC(O)(C#N)CS + [OH] (hydroxyl radical)", "enthalpy_of_homolysis_kj_per_mol": 398}
{"bond": "C-H", "radicals_formed": "N#CC(O)([CH]CO)CS + [H] (hydrogen atom)", "enthalpy_of_homolysis_kj_per_mol": 425}
{"bond": "O-H", "radicals_formed": "N#CC(O)(CS)CC[O] + [H] (hydrogen atom)", "enthalpy_of_homolysis_kj_per_mol": 447}
{"bond": "C-C", "radicals_formed": "[C]#N + OCC[C](O)CS", "enthalpy_of_homolysis_kj_per_mol": 463}
{"bond": "O-H", "radicals_formed": "N#CC([O])(CS)CCO + [H] (hydrogen atom)", "enthalpy_of_homolysis_kj_per_mol": 465}

N#CC(O)(Cl)CCO:

{"bond": "C-Cl", "radicals_formed": "N#C[C](O)CCO + [Cl] (chlorine atom)", "enthalpy_of_homolysis_kj_per_mol": 290}
{"bond": "C-C", "radicals_formed": "N#C[C](O)Cl + [CH2]CO", "enthalpy_of_homolysis_kj_per_mol": 354}
{"bond": "C-O", "radicals_formed": "N#C[C](Cl)CCO + [OH] (hydroxyl radical)", "enthalpy_of_homolysis_kj_per_mol": 368}
{"bond": "C-C", "radicals_formed": "[CH2]C(O)(Cl)C#N + [CH2]O", "enthalpy_of_homolysis_kj_per_mol": 379}
{"bond": "C-H", "radicals_formed": "N#CC(O)(Cl)C[CH]O + [H] (hydrogen atom)", "enthalpy_of_homolysis_kj_per_mol": 402}
{"bond": "C-O", "radicals_formed": "[CH2]CC(O)(Cl)C#N + [OH] (hydroxyl radical)", "enthalpy_of_homolysis_kj_per_mol": 404}
{"bond": "C-H", "radicals_formed": "N#CC(O)(Cl)[CH]CO + [H] (hydrogen atom)", "enthalpy_of_homolysis_kj_per_mol": 425}
{"bond": "O-H", "radicals_formed": "N#CC(O)(Cl)CC[O] + [H] (hydrogen atom)", "enthalpy_of_homolysis_kj_per_mol": 448}
{"bond": "C-C", "radicals_formed": "[C]#N + OCC[C](O)Cl", "enthalpy_of_homolysis_kj_per_mol": 456}
{"bond": "O-H", "radicals_formed": "N#CC([O])(Cl)CCO + [H] (hydrogen atom)", "enthalpy_of_homolysis_kj_per_mol": 467}